Conformers, calculated (gas phase, atoms numbered as in the SMILES, hydrogens last, ±0.004 eV)

Cc1cnc2n[nH]nc2c1OCc1ccc([N+](=O)[O-])cc1CCO

conformer,shape,energy above the lowest (eV)
1,C9-C10-O11-C12 -42°; C10-O11-C12-C13 163°; O11-C12-C13-C14 111°; C15-C16-N17-O18 -179°; C20-C21-C22-C23 85°; hydrogen bond O24-H···N8 2.03 Å,0.000
2,C9-C10-O11-C12 -3°; C10-O11-C12-C13 179°; O11-C12-C13-C14 101°; C15-C16-N17-O18 -179°; C20-C21-C22-C23 -74°,0.051
3,C9-C10-O11-C12 5°; C10-O11-C12-C13 177°; O11-C12-C13-C14 108°; C15-C16-N17-O18 -1°; C20-C21-C22-C23 82°,0.058
4,C9-C10-O11-C12 13°; C10-O11-C12-C13 70°; O11-C12-C13-C14 25°; C15-C16-N17-O18 0°; C20-C21-C22-C23 102°,0.072
5,C9-C10-O11-C12 17°; C10-O11-C12-C13 68°; O11-C12-C13-C14 27°; C15-C16-N17-O18 0°; C20-C21-C22-C23 105°,0.093

NC(=O)c1ccnc(C(=O)O)n1

conformer,shape,energy above the lowest (eV)
1,H13-N1-C2-O3 0°; N1-C2-C4-C5 -180°; N7-C8-C9-O10 180°; C8-C9-O11-H17 0°; hydrogen bond O11-H···N7 1.99 Å,0.000
2,H13-N1-C2-O3 -180°; N1-C2-C4-C5 -180°; N7-C8-C9-O10 180°; C8-C9-O11-H17 -180°,0.106
3,H13-N1-C2-O3 180°; N1-C2-C4-C5 -180°; N7-C8-C9-O10 1°; C8-C9-O11-H17 180°,0.128
4,H13-N1-C2-O3 0°; N1-C2-C4-C5 -180°; N7-C8-C9-O10 0°; C8-C9-O11-H17 0°; hydrogen bond O11-H···N12 2.01 Å,0.139

C=CCN(C)C(=O)C[SiH3]

conformer,shape,energy above the lowest (eV)
1,C1-C2-C3-N4 6°; C2-C3-N4-C5 85°; C3-N4-C6-O7 177°; N4-C6-C8-Si9 173°,0.000
2,C1-C2-C3-N4 -6°; C2-C3-N4-C5 -86°; C3-N4-C6-O7 -176°; N4-C6-C8-Si9 88°,0.003
3,C1-C2-C3-N4 116°; C2-C3-N4-C5 -80°; C3-N4-C6-O7 2°; N4-C6-C8-Si9 -173°,0.022
4,C1-C2-C3-N4 117°; C2-C3-N4-C5 -78°; C3-N4-C6-O7 -4°; N4-C6-C8-Si9 91°,0.031
5,C1-C2-C3-N4 -116°; C2-C3-N4-C5 81°; C3-N4-C6-O7 -3°; N4-C6-C8-Si9 -91°,0.035

CP(C)/C=C/[C@@H]1C[C@H]1c1ccc(C(F)(F)F)cc1

conformer,shape,energy above the lowest (eV)
1,C1-P2-C4-C5 130°; C4-C5-C6-C7 -148°; C7-C8-C9-C10 -26°; C11-C12-C13-F14 -166°,0.000
2,C1-P2-C4-C5 130°; C4-C5-C6-C7 -12°; C7-C8-C9-C10 134°; C11-C12-C13-F14 76°,0.066
3,C1-P2-C4-C5 132°; C4-C5-C6-C7 15°; C7-C8-C9-C10 140°; C11-C12-C13-F14 -133°,0.068
4,C1-P2-C4-C5 125°; C4-C5-C6-C7 73°; C7-C8-C9-C10 138°; C11-C12-C13-F14 -157°,0.070

CP(C)/C=C\[C@@H]1C[C@H]1c1ccc(C(F)(F)F)cc1

conformer,shape,energy above the lowest (eV)
1,C1-P2-C4-C5 126°; C4-C5-C6-C7 -147°; C7-C8-C9-C10 34°; C11-C12-C13-F14 130°,0.000
2,C1-P2-C4-C5 62°; C4-C5-C6-C7 120°; C7-C8-C9-C10 29°; C11-C12-C13-F14 27°,0.040
3,C1-P2-C4-C5 61°; C4-C5-C6-C7 121°; C7-C8-C9-C10 30°; C11-C12-C13-F14 -143°,0.041
4,C1-P2-C4-C5 -131°; C4-C5-C6-C7 -148°; C7-C8-C9-C10 114°; C11-C12-C13-F14 36°,0.044

O=C(O)C/C=N/CC(F)(F)F

conformer,shape,energy above the lowest (eV)
1,O1-C2-O3-H12 0°; O1-C2-C4-C5 3°; C2-C4-C5-N6 129°; C5-N6-C7-C8 -121°; N6-C7-C8-F9 -60°,0.000
2,O1-C2-O3-H12 0°; O1-C2-C4-C5 9°; C2-C4-C5-N6 134°; C5-N6-C7-C8 127°; N6-C7-C8-F9 60°,0.013